Calculated effects of one substituent (gas phase, 298.15 K, ±0.5 kcal/mol)

**Bond dissociation enthalpy**

{"substituent": "bromo", "molecule": "C#CCC(C)(C)Br", "product": "C#CCC([CH2])(C)Br + [H]", "bond_dissociation_enthalpy_kcal_per_mol": 100.3}
{"substituent": "methylthio", "molecule": "C#CCC(C)(C)SC", "product": "C#CCC([CH2])(C)SC + [H]", "bond_dissociation_enthalpy_kcal_per_mol": 100.8}
{"substituent": "tert-butyl", "molecule": "C#CCC(C)(C)C(C)(C)C", "product": "C#CCC([CH2])(C)C(C)(C)C + [H]", "bond_dissociation_enthalpy_kcal_per_mol": 101.7}
{"substituent": "H", "molecule": "C#CCC(C)C", "product": "C#CCC([CH2])C + [H]", "bond_dissociation_enthalpy_kcal_per_mol": 101.9}
{"substituent": "chloro", "molecule": "C#CCC(C)(C)Cl", "product": "C#CCC([CH2])(C)Cl + [H]", "bond_dissociation_enthalpy_kcal_per_mol": 102.1}
{"substituent": "nitro", "molecule": "C#CCC(C)(C)[N+](=O)[O-]", "product": "C#CCC([CH2])(C)[N+](=O)[O-] + [H]", "bond_dissociation_enthalpy_kcal_per_mol": 103.3}
{"substituent": "ethynyl", "molecule": "C#CCC(C)(C)C#C", "product": "C#CCC([CH2])(C)C#C + [H]", "bond_dissociation_enthalpy_kcal_per_mol": 103.3}
{"substituent": "fluoro", "molecule": "C#CCC(C)(C)F", "product": "C#CCC([CH2])(C)F + [H]", "bond_dissociation_enthalpy_kcal_per_mol": 103.6}

**Proton affinity**

{"substituent": "nitro", "molecule": "C=CC1CCN([N+](=O)[O-])CC1", "product": "C=CC1CC[NH+]([N+](=O)[O-])CC1", "proton_affinity_kcal_per_mol": 200.1}
{"substituent": "fluoro", "molecule": "C=CC1CCN(F)CC1", "product": "C=CC1CC[NH+](F)CC1", "proton_affinity_kcal_per_mol": 210.9}
{"substituent": "bromo", "molecule": "C=CC1CCN(Br)CC1", "product": "C=CC1CC[NH+](Br)CC1", "proton_affinity_kcal_per_mol": 216.9}
{"substituent": "methylthio", "molecule": "C=CC1CCN(SC)CC1", "product": "C=CC1CC[NH+](SC)CC1", "proton_affinity_kcal_per_mol": 222.7}
{"substituent": "methoxy", "molecule": "C=CC1CCN(OC)CC1", "product": "C=CC1CC[NH+](OC)CC1", "proton_affinity_kcal_per_mol": 223.9}
{"substituent": "vinyl", "molecule": "C=CC1CCN(C=C)CC1", "product": "C=CC1CC[NH+](C=C)CC1", "proton_affinity_kcal_per_mol": 224.2}
{"substituent": "acetoxy", "molecule": "C=CC1CCN(OC(C)=O)CC1", "product": "C=CC1CC[NH+](OC(C)=O)CC1", "proton_affinity_kcal_per_mol": 226.0}
{"substituent": "aminomethyl", "molecule": "C=CC1CCN(CN)CC1", "product": "C=CC1CC[NH+](CN)CC1", "proton_affinity_kcal_per_mol": 234.9}